**Electron affinities of radicals, computed (gas phase, 298.15 K, machine-learned potential, ±2 kJ/mol)**

radical	anion	electron affinity (kJ/mol)
NC(=O)[CH]Oc1cccc(C(=O)O)c1	NC(=O)[CH-]Oc1cccc(C(=O)O)c1	170.2
[CH2]C(=O)NCCc1cccc(Br)c1	[CH2-]C(=O)NCCc1cccc(Br)c1	172.7
[CH2]C(=O)NC(O)(CCOC)OC	[CH2-]C(=O)NC(O)(CCOC)OC	199.4
CC(=O)[N]CCc1cccc(Br)c1	CC(=O)[N-]CCc1cccc(Br)c1	282.7
O=C([CH]C(F)(F)F)CC(F)(F)F	O=C([CH-]C(F)(F)F)CC(F)(F)F	306.6
COCCC([O])(NC(C)=O)OC	COCCC([O-])(NC(C)=O)OC	312.8
[NH]C(=O)COc1cccc(C(=O)O)c1	[NH-]C(=O)COc1cccc(C(=O)O)c1	327.3
COCCC(O)([N]C(C)=O)OC	COCCC(O)([N-]C(C)=O)OC	330.8
NC(=O)COc1cccc(C([O])=O)c1	NC(=O)COc1cccc(C(=O)[O-])c1	367.5